Bond dissociation enthalpy by substituent, calculated (isolated molecules, 298.15 K, from a machine-learned potential, ±0.03 eV)

substituent: molecule, product, bond dissociation enthalpy (eV)
cyclopropyl: CC(=O)NCNc1cccc(C2CC2)c1, CC(=O)NCNc1cc[c]c(C2CC2)c1 + [H], 4.862
carbamoyl: CC(=O)NCNc1cccc(C(N)=O)c1, CC(=O)NCNc1cc[c]c(C(N)=O)c1 + [H], 4.863
dimethylamino: CC(=O)NCNc1cccc(N(C)C)c1, CC(=O)NCNc1cc[c]c(N(C)C)c1 + [H], 4.865
tert-butyl: CC(=O)NCNc1cccc(C(C)(C)C)c1, CC(=O)NCNc1cc[c]c(C(C)(C)C)c1 + [H], 4.870
methylthio: CSc1cccc(NCNC(C)=O)c1, CSc1[c]ccc(NCNC(C)=O)c1 + [H], 4.911
vinyl: C=Cc1cccc(NCNC(C)=O)c1, C=Cc1[c]ccc(NCNC(C)=O)c1 + [H], 4.919
methyl: CC(=O)NCNc1cccc(C)c1, CC(=O)NCNc1cc[c]c(C)c1 + [H], 4.920
methoxy: COc1cccc(NCNC(C)=O)c1, COc1[c]ccc(NCNC(C)=O)c1 + [H], 4.928
hydroxymethyl: CC(=O)NCNc1cccc(CO)c1, CC(=O)NCNc1cc[c]c(CO)c1 + [H], 4.935
hydroxy: CC(=O)NCNc1cccc(O)c1, CC(=O)NCNc1cc[c]c(O)c1 + [H], 4.939
mercapto: CC(=O)NCNc1cccc(S)c1, CC(=O)NCNc1cc[c]c(S)c1 + [H], 4.941
acetamido: CC(=O)NCNc1cccc(NC(C)=O)c1, CC(=O)NCNc1cc[c]c(NC(C)=O)c1 + [H], 4.963
formyl: CC(=O)NCNc1cccc(C=O)c1, CC(=O)NCNc1cc[c]c(C=O)c1 + [H], 4.964
ethynyl: C#Cc1cccc(NCNC(C)=O)c1, C#Cc1[c]ccc(NCNC(C)=O)c1 + [H], 4.987
bromo: CC(=O)NCNc1cccc(Br)c1, CC(=O)NCNc1cc[c]c(Br)c1 + [H], 4.991
nitro: CC(=O)NCNc1cccc([N+](=O)[O-])c1, CC(=O)NCNc1cc[c]c([N+](=O)[O-])c1 + [H], 5.007
chloro: CC(=O)NCNc1cccc(Cl)c1, CC(=O)NCNc1cc[c]c(Cl)c1 + [H], 5.010
acetoxy: CC(=O)NCNc1cccc(OC(C)=O)c1, CC(=O)NCNc1cc[c]c(OC(C)=O)c1 + [H], 5.018
methoxycarbonyl: COC(=O)c1cccc(NCNC(C)=O)c1, COC(=O)c1[c]ccc(NCNC(C)=O)c1 + [H], 5.020
fluoro: CC(=O)NCNc1cccc(F)c1, CC(=O)NCNc1cc[c]c(F)c1 + [H], 5.041